Bond strengths (calculated, isolated molecules, 298.15 K, machine-learned potential, ±0.5 kcal/mol)

O=S(=O)(O)OCOC(F)(F)F:

{"bond": "C-F", "radicals_formed": "O=S(=O)(O)OCO[C](F)F + fluorine atom, [F]", "bond_dissociation_enthalpy_kcal_per_mol": 127.5}
{"bond": "O-H", "radicals_formed": "[O]S(=O)(=O)OCOC(F)(F)F + hydrogen atom, [H]", "bond_dissociation_enthalpy_kcal_per_mol": 110.9}
{"bond": "C-H", "radicals_formed": "O=S(=O)(O)O[CH]OC(F)(F)F + hydrogen atom, [H]", "bond_dissociation_enthalpy_kcal_per_mol": 103.3}
{"bond": "C-O", "radicals_formed": "[CH2]OS(=O)(=O)O + [O]C(F)(F)F", "bond_dissociation_enthalpy_kcal_per_mol": 100.1}
{"bond": "C-O", "radicals_formed": "[O]COS(=O)(=O)O + F[C](F)F", "bond_dissociation_enthalpy_kcal_per_mol": 99.4}
{"bond": "O-S", "radicals_formed": "O=[S](=O)OCOC(F)(F)F + hydroxyl radical, [OH]", "bond_dissociation_enthalpy_kcal_per_mol": 93.4}
{"bond": "C-O", "radicals_formed": "[O]S(=O)(=O)O + [CH2]OC(F)(F)F", "bond_dissociation_enthalpy_kcal_per_mol": 90.5}
{"bond": "O-S", "radicals_formed": "O=[S](=O)O + [O]COC(F)(F)F", "bond_dissociation_enthalpy_kcal_per_mol": 80.3}

O=S(=O)(O)OCc1ccc(Cl)cc1:

{"bond": "C-H", "radicals_formed": "O=S(=O)(O)OCc1c[c]c(Cl)cc1 + hydrogen atom, [H]", "bond_dissociation_enthalpy_kcal_per_mol": 115.0}
{"bond": "C-H", "radicals_formed": "O=S(=O)(O)OCc1[c]cc(Cl)cc1 + hydrogen atom, [H]", "bond_dissociation_enthalpy_kcal_per_mol": 113.7}
{"bond": "O-H", "radicals_formed": "[O]S(=O)(=O)OCc1ccc(Cl)cc1 + hydrogen atom, [H]", "bond_dissociation_enthalpy_kcal_per_mol": 110.3}
{"bond": "C-C", "radicals_formed": "[CH2]OS(=O)(=O)O + Clc1cc[c]cc1", "bond_dissociation_enthalpy_kcal_per_mol": 105.0}
{"bond": "C-Cl", "radicals_formed": "O=S(=O)(O)OCc1cc[c]cc1 + chlorine atom, [Cl]", "bond_dissociation_enthalpy_kcal_per_mol": 96.6}
{"bond": "O-S", "radicals_formed": "O=[S](=O)OCc1ccc(Cl)cc1 + hydroxyl radical, [OH]", "bond_dissociation_enthalpy_kcal_per_mol": 93.0}
{"bond": "C-H", "radicals_formed": "O=S(=O)(O)O[CH]c1ccc(Cl)cc1 + hydrogen atom, [H]", "bond_dissociation_enthalpy_kcal_per_mol": 88.6}
{"bond": "O-S", "radicals_formed": "O=[S](=O)O + [O]Cc1ccc(Cl)cc1", "bond_dissociation_enthalpy_kcal_per_mol": 84.8}
{"bond": "C-O", "radicals_formed": "[O]S(=O)(=O)O + [CH2]c1ccc(Cl)cc1", "bond_dissociation_enthalpy_kcal_per_mol": 77.4}

O=S(=O)(O)OCc1ccccc1:

{"bond": "C-H", "radicals_formed": "O=S(=O)(O)OCc1[c]cccc1 + hydrogen atom, [H]", "bond_dissociation_enthalpy_kcal_per_mol": 113.6}
{"bond": "C-H", "radicals_formed": "O=S(=O)(O)OCc1cc[c]cc1 + hydrogen atom, [H]", "bond_dissociation_enthalpy_kcal_per_mol": 113.3}
{"bond": "C-H", "radicals_formed": "O=S(=O)(O)OCc1c[c]ccc1 + hydrogen atom, [H]", "bond_dissociation_enthalpy_kcal_per_mol": 113.2}
{"bond": "O-H", "radicals_formed": "[O]S(=O)(=O)OCc1ccccc1 + hydrogen atom, [H]", "bond_dissociation_enthalpy_kcal_per_mol": 110.1}
{"bond": "C-C", "radicals_formed": "[CH2]OS(=O)(=O)O + phenyl radical, [c]1ccccc1", "bond_dissociation_enthalpy_kcal_per_mol": 105.2}
{"bond": "O-S", "radicals_formed": "O=[S](=O)OCc1ccccc1 + hydroxyl radical, [OH]", "bond_dissociation_enthalpy_kcal_per_mol": 93.4}
{"bond": "C-H", "radicals_formed": "O=S(=O)(O)O[CH]c1ccccc1 + hydrogen atom, [H]", "bond_dissociation_enthalpy_kcal_per_mol": 89.4}
{"bond": "O-S", "radicals_formed": "O=[S](=O)O + [O]Cc1ccccc1", "bond_dissociation_enthalpy_kcal_per_mol": 85.6}
{"bond": "C-O", "radicals_formed": "[O]S(=O)(=O)O + benzyl radical, [CH2]c1ccccc1", "bond_dissociation_enthalpy_kcal_per_mol": 78.5}

O=S(=O)(O)OCc1ccco1:

{"bond": "C-H", "radicals_formed": "O=S(=O)(O)OCc1c[c]co1 + hydrogen atom, [H]", "bond_dissociation_enthalpy_kcal_per_mol": 120.7}
{"bond": "C-H", "radicals_formed": "O=S(=O)(O)OCc1cc[c]o1 + hydrogen atom, [H]", "bond_dissociation_enthalpy_kcal_per_mol": 120.7}
{"bond": "C-H", "radicals_formed": "O=S(=O)(O)OCc1[c]cco1 + hydrogen atom, [H]", "bond_dissociation_enthalpy_kcal_per_mol": 120.6}
{"bond": "C-C", "radicals_formed": "[CH2]OS(=O)(=O)O + [c]1ccco1", "bond_dissociation_enthalpy_kcal_per_mol": 113.1}
{"bond": "O-H", "radicals_formed": "[O]S(=O)(=O)OCc1ccco1 + hydrogen atom, [H]", "bond_dissociation_enthalpy_kcal_per_mol": 110.0}
{"bond": "O-S", "radicals_formed": "O=[S](=O)OCc1ccco1 + hydroxyl radical, [OH]", "bond_dissociation_enthalpy_kcal_per_mol": 93.9}
{"bond": "C-H", "radicals_formed": "O=S(=O)(O)O[CH]c1ccco1 + hydrogen atom, [H]", "bond_dissociation_enthalpy_kcal_per_mol": 88.4}
{"bond": "O-S", "radicals_formed": "O=[S](=O)O + [O]Cc1ccco1", "bond_dissociation_enthalpy_kcal_per_mol": 85.7}
{"bond": "C-O", "radicals_formed": "[O]S(=O)(=O)O + [CH2]c1ccco1", "bond_dissociation_enthalpy_kcal_per_mol": 74.0}

O=S(=O)(O)OCc1cccs1:

{"bond": "C-H", "radicals_formed": "O=S(=O)(O)OCc1cc[c]s1 + hydrogen atom, [H]", "bond_dissociation_enthalpy_kcal_per_mol": 118.1}
{"bond": "C-H", "radicals_formed": "O=S(=O)(O)OCc1[c]ccs1 + hydrogen atom, [H]", "bond_dissociation_enthalpy_kcal_per_mol": 116.7}
{"bond": "C-H", "radicals_formed": "O=S(=O)(O)OCc1c[c]cs1 + hydrogen atom, [H]", "bond_dissociation_enthalpy_kcal_per_mol": 116.2}
{"bond": "O-H", "radicals_formed": "[O]S(=O)(=O)OCc1cccs1 + hydrogen atom, [H]", "bond_dissociation_enthalpy_kcal_per_mol": 110.8}
{"bond": "C-C", "radicals_formed": "[CH2]OS(=O)(=O)O + [c]1cccs1", "bond_dissociation_enthalpy_kcal_per_mol": 110.1}
{"bond": "O-S", "radicals_formed": "O=[S](=O)OCc1cccs1 + hydroxyl radical, [OH]", "bond_dissociation_enthalpy_kcal_per_mol": 93.5}
{"bond": "C-H", "radicals_formed": "O=S(=O)(O)O[CH]c1cccs1 + hydrogen atom, [H]", "bond_dissociation_enthalpy_kcal_per_mol": 88.6}
{"bond": "O-S", "radicals_formed": "O=[S](=O)O + [O]Cc1cccs1", "bond_dissociation_enthalpy_kcal_per_mol": 86.6}
{"bond": "C-O", "radicals_formed": "[O]S(=O)(=O)O + [CH2]c1cccs1", "bond_dissociation_enthalpy_kcal_per_mol": 75.7}

C#CCOS(=O)(=O)OC:

{"bond": "C-H", "radicals_formed": "[C]#CCOS(=O)(=O)OC + hydrogen atom, [H]", "bond_dissociation_enthalpy_kcal_per_mol": 134.2}
{"bond": "C-C", "radicals_formed": "[C]#C + [CH2]OS(=O)(=O)OC", "bond_dissociation_enthalpy_kcal_per_mol": 122.2}
{"bond": "C-H", "radicals_formed": "C#CCOS(=O)(=O)O[CH2] + hydrogen atom, [H]", "bond_dissociation_enthalpy_kcal_per_mol": 101.7}
{"bond": "C-H", "radicals_formed": "C#C[CH]OS(=O)(=O)OC + hydrogen atom, [H]", "bond_dissociation_enthalpy_kcal_per_mol": 88.8}
{"bond": "C-O", "radicals_formed": "C#CCOS([O])(=O)=O + methyl radical, [CH3]", "bond_dissociation_enthalpy_kcal_per_mol": 88.3}
{"bond": "O-S", "radicals_formed": "C#CCO[S](=O)=O + methoxy radical, C[O]", "bond_dissociation_enthalpy_kcal_per_mol": 84.4}
{"bond": "O-S", "radicals_formed": "C#CC[O] + CO[S](=O)=O", "bond_dissociation_enthalpy_kcal_per_mol": 84.0}
{"bond": "C-O", "radicals_formed": "C#C[CH2] + COS([O])(=O)=O", "bond_dissociation_enthalpy_kcal_per_mol": 73.8}

C=C(C)COS(=O)(=O)OC:

{"bond": "C-H", "radicals_formed": "[CH]=C(C)COS(=O)(=O)OC + hydrogen atom, [H]", "bond_dissociation_enthalpy_kcal_per_mol": 112.5}
{"bond": "C-C", "radicals_formed": "C=[C]COS(=O)(=O)OC + methyl radical, [CH3]", "bond_dissociation_enthalpy_kcal_per_mol": 102.0}
{"bond": "C-H", "radicals_formed": "[CH2]OS(=O)(=O)OCC(=C)C + hydrogen atom, [H]", "bond_dissociation_enthalpy_kcal_per_mol": 101.3}
{"bond": "C-C", "radicals_formed": "C=[C]C + [CH2]OS(=O)(=O)OC", "bond_dissociation_enthalpy_kcal_per_mol": 100.2}
{"bond": "C-H", "radicals_formed": "[CH2]C(=C)COS(=O)(=O)OC + hydrogen atom, [H]", "bond_dissociation_enthalpy_kcal_per_mol": 89.8}
{"bond": "C-H", "radicals_formed": "C=C(C)[CH]OS(=O)(=O)OC + hydrogen atom, [H]", "bond_dissociation_enthalpy_kcal_per_mol": 88.3}
{"bond": "C-O", "radicals_formed": "C=C(C)COS([O])(=O)=O + methyl radical, [CH3]", "bond_dissociation_enthalpy_kcal_per_mol": 87.7}
{"bond": "O-S", "radicals_formed": "C=C(C)C[O] + CO[S](=O)=O", "bond_dissociation_enthalpy_kcal_per_mol": 85.1}
{"bond": "O-S", "radicals_formed": "C=C(C)CO[S](=O)=O + methoxy radical, C[O]", "bond_dissociation_enthalpy_kcal_per_mol": 84.3}
{"bond": "C-O", "radicals_formed": "[CH2]C(=C)C + COS([O])(=O)=O", "bond_dissociation_enthalpy_kcal_per_mol": 76.2}

CC#CCOS(=O)(=O)OC:

{"bond": "C-C", "radicals_formed": "methyl radical, [CH3] + [C]#CCOS(=O)(=O)OC", "bond_dissociation_enthalpy_kcal_per_mol": 127.5}
{"bond": "C-C", "radicals_formed": "[C]#CC + [CH2]OS(=O)(=O)OC", "bond_dissociation_enthalpy_kcal_per_mol": 122.7}
{"bond": "C-H", "radicals_formed": "[CH2]OS(=O)(=O)OCC#CC + hydrogen atom, [H]", "bond_dissociation_enthalpy_kcal_per_mol": 103.2}
{"bond": "C-H", "radicals_formed": "[CH2]C#CCOS(=O)(=O)OC + hydrogen atom, [H]", "bond_dissociation_enthalpy_kcal_per_mol": 91.7}
{"bond": "C-H", "radicals_formed": "CC#C[CH]OS(=O)(=O)OC + hydrogen atom, [H]", "bond_dissociation_enthalpy_kcal_per_mol": 88.6}
{"bond": "C-O", "radicals_formed": "CC#CCOS([O])(=O)=O + methyl radical, [CH3]", "bond_dissociation_enthalpy_kcal_per_mol": 88.0}
{"bond": "O-S", "radicals_formed": "CC#CC[O] + CO[S](=O)=O", "bond_dissociation_enthalpy_kcal_per_mol": 84.5}
{"bond": "O-S", "radicals_formed": "CC#CCO[S](=O)=O + methoxy radical, C[O]", "bond_dissociation_enthalpy_kcal_per_mol": 84.1}
{"bond": "C-O", "radicals_formed": "[CH2]C#CC + COS([O])(=O)=O", "bond_dissociation_enthalpy_kcal_per_mol": 74.7}